Computed conformers (gas phase, atoms numbered as in the SMILES, hydrogens last, ±0.1 kcal/mol)

**CS[C@H]1CCCC[C@H]1Cc1ccccc1**

| conformer | shape | energy above the lowest (kcal/mol) |
| --- | --- | --- |
| 1 | C1-S2-C3-C4 85°; C7-C8-C9-C10 180°; C8-C9-C10-C11 70°; S2 on C3 axial; C9 on C8 equatorial | 0.00 |
| 2 | C1-S2-C3-C4 75°; C7-C8-C9-C10 -66°; C8-C9-C10-C11 -75°; S2 on C3 axial; C9 on C8 equatorial | 1.49 |
| 3 | C1-S2-C3-C4 138°; C7-C8-C9-C10 -62°; C8-C9-C10-C11 102°; S2 on C3 axial; C9 on C8 equatorial | 1.67 |
| 4 | C1-S2-C3-C4 -84°; C7-C8-C9-C10 -167°; C8-C9-C10-C11 -105°; S2 on C3 axial; C9 on C8 equatorial | 4.97 |
| 5 | C1-S2-C3-C4 -60°; C7-C8-C9-C10 -64°; C8-C9-C10-C11 -75°; S2 on C3 axial; C9 on C8 equatorial | 5.86 |

**CC(=O)c1cc(C)cc(N)c1**

| conformer | shape | energy above the lowest (kcal/mol) |
| --- | --- | --- |
| 1 | C1-C2-C4-C5 2°; C8-C9-N10-H20 159° | 0.00 |
| 2 | C1-C2-C4-C5 177°; C8-C9-N10-H20 26° | 0.49 |